## Geometry, computed (isolated molecules, Å, at the energy minimum)

15
C6H5BrN2O
N -1.8607 1.5455 -1.1670
O -1.8043 1.5818 1.0847
C 0.8954 -1.5173 1.3112
H -0.8833 -0.4554 1.9214
H -1.3708 1.3739 -2.0249
N 1.8482 -0.8015 -0.7607
H 0.9437 -2.1667 2.1720
H 2.6677 -2.3050 0.3674
C 0.8682 0.0736 -0.8783
Br 1.0385 1.1590 -2.4356
C 1.8548 -1.5940 0.3132
C -0.1156 -0.5824 1.1722
C -0.1688 0.2408 0.0463
H -2.5845 2.2414 -1.1505
C -1.3286 1.2063 0.0285
SMILES: NC(=O)c1cccnc1Br

17
C6H6N2O3
N -0.8778 0.6908 1.4394
H -0.1028 1.2147 -2.3896
C -0.5135 -0.2959 2.2715
H 0.5516 -2.1284 2.5638
C 0.3529 -0.3757 -0.3405
C 0.7119 -1.3783 0.5450
H 0.8493 0.3595 -3.5708
H 1.3365 -2.1727 0.1626
O -1.6742 2.6137 0.0634
O 1.6038 -1.4212 -2.0461
O -0.8451 1.6568 -0.6218
N 0.4911 0.4462 -2.6378
H -0.8793 -0.2162 3.2852
C -0.4589 0.6419 0.1934
H -1.6954 2.2092 0.9610
C 0.8714 -0.4941 -1.7474
C 0.2788 -1.3503 1.8686
SMILES: NC(=O)c1cccnc1OO

18
C6H5N3O4
O 2.2390 1.5630 0.0129
C 0.1393 -0.6690 2.4485
O -0.6783 -1.6056 -2.3186
H -0.6432 -2.6354 -0.1916
N 0.2036 0.5219 1.8542
C -0.3466 -0.5314 -0.2458
N -0.7517 0.6465 -2.3579
O 1.3515 3.4540 -0.6033
C -0.4104 -1.7640 0.4028
H -0.9855 0.6185 -3.3335
C -0.6065 -0.5419 -1.7311
H 0.3381 -0.6800 3.5112
H -0.2086 -2.7820 2.2868
C -0.1666 -1.8391 1.7632
N 1.3535 2.3306 -0.2090
H -0.7823 1.5114 -1.8529
O -0.0106 1.8397 0.0052
C -0.0347 0.5629 0.5589
SMILES: NC(=O)c1cccnc1O[N+](=O)[O-]